Isomers (calculated, isolated molecules, 298.15 K)

C8H14O2 (±0.009 eV):

{"isomer": "CO[C@@H]1C[C@@H](C2CC2)CO1", "relative_enthalpy_ev": 0.000}
{"isomer": "CO[C@@H]1C[C@H](C2CC2)CO1", "relative_enthalpy_ev": 0.012}

C13H19ClN5O3P (±0.014 eV):

{"isomer": "CCc1nnc(C(=O)NC(=O)[C@]2(Cl)[C@@H](P(C)C)NC[C@@H]2C=O)[nH]1", "relative_enthalpy_ev": 0.060}
{"isomer": "CCc1nnc(C(=O)NC(=O)[C@@]2(Cl)[C@@H](P(C)C)NC[C@@H]2C=O)[nH]1", "relative_enthalpy_ev": 0.046}
{"isomer": "CCc1nnc(C(=O)NC(=O)[C@@]2(Cl)[C@@H](C=O)CN[C@H]2P(C)C)[nH]1", "relative_enthalpy_ev": 0.027}
{"isomer": "CCc1nnc(C(=O)NC(=O)[C@@]2(Cl)[C@H](C=O)CN[C@@H]2P(C)C)[nH]1", "relative_enthalpy_ev": 0.000}

C11H16N6O2 (±0.013 eV):

{"isomer": "C(=N/O/C=N/[C@@H]1OCN[C@H]2CCC[C@@H]21)/c1ncn[nH]1", "relative_enthalpy_ev": 0.208}
{"isomer": "C(=N/O/C=N/[C@@H]1OCN[C@@H]2CCC[C@H]12)/c1ncn[nH]1", "relative_enthalpy_ev": 0.024}
{"isomer": "C(=N/O/C=N\\[C@@H]1OCN[C@@H]2CCC[C@@H]12)/c1ncn[nH]1", "relative_enthalpy_ev": 0.000}
{"isomer": "C(=N/O/C=N/[C@@H]1OCN[C@@H]2CCC[C@@H]12)/c1ncn[nH]1", "relative_enthalpy_ev": 0.228}

C18H37ClN2OSSi (±0.015 eV):

{"isomer": "CS[C@@](O)(Cl)[C@@H]1[C@H](C(C)C)CC[C@@H]1[Si](C)(C)CN[C@@H]1CCC[C@H]1N", "relative_enthalpy_ev": 0.484}
{"isomer": "CS[C@@](O)(Cl)[C@@H]1[C@@H](C(C)C)CC[C@@H]1[Si](C)(C)CN[C@@H]1CCC[C@H]1N", "relative_enthalpy_ev": 0.000}
{"isomer": "CS[C@@](O)(Cl)[C@@H]1[C@@H](C(C)C)CC[C@H]1[Si](C)(C)CN[C@H]1CCC[C@@H]1N", "relative_enthalpy_ev": 0.046}
{"isomer": "CS[C@@](O)(Cl)[C@@H]1[C@@H](C(C)C)CC[C@H]1[Si](C)(C)CN[C@@H]1CCC[C@H]1N", "relative_enthalpy_ev": 0.076}

C7H5NO2 (±0.009 eV):

{"isomer": "C#C[C@@H]1C[C@@H](C#N)C(=O)O1", "relative_enthalpy_ev": 0.000}
{"isomer": "C#C[C@@H]1C[C@H](C#N)C(=O)O1", "relative_enthalpy_ev": 0.033}

C13H20FNOSi (±0.03 eV):

{"isomer": "CO/C(Cc1ccc(F)cc1)=N/C[Si](C)(C)C", "relative_enthalpy_ev": 0.907}
{"isomer": "CN(Cc1ccc(F)cc1)C(=O)C[Si](C)(C)C", "relative_enthalpy_ev": 0.000}

C6H11BO2S (±0.02 eV):

{"isomer": "CSC1=CCC[C@@H]1B(O)O", "relative_enthalpy_ev": 0.000}
{"isomer": "CS/C=C\\[C@@H]1C[C@H]1B(O)O", "relative_enthalpy_ev": 0.987}
{"isomer": "C=C[C@@H](S/C=C\\C)B(O)O", "relative_enthalpy_ev": 0.819}
{"isomer": "CS/C=C(/B(O)O)C1CC1", "relative_enthalpy_ev": 0.938}
{"isomer": "OB(O)[C@@H]1CSC[C@@H]2C[C@@H]21", "relative_enthalpy_ev": 0.477}
{"isomer": "C=C[C@@H](C)S/C=C\\B(O)O", "relative_enthalpy_ev": 0.669}

C6H4N2O3 (±0.02 eV):

{"isomer": "CC(=O)Oc1cc(C#N)on1", "relative_enthalpy_ev": 1.676}
{"isomer": "COC(=O)c1cc(C#N)on1", "relative_enthalpy_ev": 1.768}
{"isomer": "N#Cc1occ(C(=O)O)c1N", "relative_enthalpy_ev": 0.000}